## Conformers (calculated, gas phase, atoms numbered as in the SMILES, hydrogens last, machine-learned potential, ±0.004 eV)

### N#Cc1ccc(CCO)c(N)c1

| conformer | shape | relative energy (eV) |
| --- | --- | --- |
| 1 | C5-C6-C7-C8 94°; C6-C7-C8-O9 69°; C7-C8-O9-H19 -172°; C6-C10-N11-H20 171°; hydrogen bond N11-H···O9 2.06 Å | 0.000 |
| 2 | C5-C6-C7-C8 93°; C6-C7-C8-O9 60°; C7-C8-O9-H19 -83°; C6-C10-N11-H20 170°; hydrogen bond N11-H···O9 2.19 Å | 0.013 |
| 3 | C5-C6-C7-C8 102°; C6-C7-C8-O9 77°; C7-C8-O9-H19 90°; C6-C10-N11-H20 170°; hydrogen bond N11-H···O9 2.00 Å | 0.065 |
| 4 | C5-C6-C7-C8 99°; C6-C7-C8-O9 -64°; C7-C8-O9-H19 65°; C6-C10-N11-H20 -30° | 0.077 |
| 5 | C5-C6-C7-C8 101°; C6-C7-C8-O9 176°; C7-C8-O9-H19 179°; C6-C10-N11-H20 -29° | 0.100 |

### C#CN(Cc1n[nH]cc1OC)c1cn[nH]c1

| conformer | shape | relative energy (eV) |
| --- | --- | --- |
| 1 | C2-N3-C4-C5 116°; N3-C4-C5-N6 113°; C8-C9-O10-C11 -1°; C2-N3-C12-C13 -2° | 0.000 |
| 2 | C2-N3-C4-C5 -109°; N3-C4-C5-N6 -110°; C8-C9-O10-C11 1°; C2-N3-C12-C13 -3° | 0.001 |
| 3 | C2-N3-C4-C5 114°; N3-C4-C5-N6 117°; C8-C9-O10-C11 -1°; C2-N3-C12-C13 178° | 0.014 |

### C=C[C@@]1(CO)N[C@@H](NC)S[C@H](C#N)[C@]1(C(=O)OC)C(F)(F)F

| conformer | shape | relative energy (eV) |
| --- | --- | --- |
| 1 | C1-C2-C3-C4 26°; C2-C3-C4-O5 64°; C3-C4-O5-H28 -66°; N6-C7-N8-C9 -176°; C11-C14-C15-O16 32° | 0.000 |
| 2 | C1-C2-C3-C4 15°; C2-C3-C4-O5 57°; C3-C4-O5-H28 41°; N6-C7-N8-C9 -163°; C11-C14-C15-O16 -172°; C2 on C3 axial; C4 on C3 equatorial; N8 on C7 axial; C12 on C11 equatorial; C15 on C14 equatorial; C19 on C14 axial; hydrogen bond O5-H···N6 2.27 Å | 0.071 |
| 3 | C1-C2-C3-C4 -133°; C2-C3-C4-O5 66°; C3-C4-O5-H28 -168°; N6-C7-N8-C9 54°; C11-C14-C15-O16 -147° | 0.179 |
| 4 | C1-C2-C3-C4 7°; C2-C3-C4-O5 61°; C3-C4-O5-H28 38°; N6-C7-N8-C9 -86°; C11-C14-C15-O16 14°; hydrogen bond O5-H···N6 2.16 Å | 0.182 |

### C=C[C@@]1(CO)N[C@H](NC)S[C@H](C#N)[C@@]1(C(=O)OC)C(F)(F)F

| conformer | shape | relative energy (eV) |
| --- | --- | --- |
| 1 | C1-C2-C3-C4 -126°; C2-C3-C4-O5 79°; C3-C4-O5-H28 77°; N6-C7-N8-C9 157°; C11-C14-C15-O16 -142°; C2 on C3 equatorial; C4 on C3 axial; N8 on C7 axial; C12 on C11 axial; C15 on C14 equatorial; C19 on C14 axial; hydrogen bond O5-H···N8 2.02 Å | 0.000 |
| 2 | C1-C2-C3-C4 -124°; C2-C3-C4-O5 -159°; C3-C4-O5-H28 -64°; N6-C7-N8-C9 76°; C11-C14-C15-O16 -157°; C2 on C3 equatorial; C4 on C3 axial; N8 on C7 axial; C12 on C11 axial; C15 on C14 equatorial; C19 on C14 axial; hydrogen bond O5-H···N8 1.91 Å | 0.131 |
| 3 | C1-C2-C3-C4 -102°; C2-C3-C4-O5 -28°; C3-C4-O5-H28 -70°; N6-C7-N8-C9 -65°; C11-C14-C15-O16 -161°; hydrogen bond O5-H···O16 1.88 Å | 0.151 |
| 4 | C1-C2-C3-C4 24°; C2-C3-C4-O5 66°; C3-C4-O5-H28 -67°; N6-C7-N8-C9 -62°; C11-C14-C15-O16 -2°; hydrogen bond N6-H···O5 2.13 Å | 0.177 |
| 5 | C1-C2-C3-C4 36°; C2-C3-C4-O5 64°; C3-C4-O5-H28 -72°; N6-C7-N8-C9 -63°; C11-C14-C15-O16 14° | 0.229 |

### C=Cc1ccc([C@@H](O)C2CCCCCC2)c(C(C)=O)c1

| conformer | shape | relative energy (eV) |
| --- | --- | --- |
| 1 | C1-C2-C3-C4 4°; C5-C6-C7-O8 115°; C6-C7-O8-H27 63°; C6-C7-C9-C10 49°; C6-C16-C17-C18 -156°; hydrogen bond O8-H···O19 1.82 Å | 0.000 |
| 2 | C1-C2-C3-C4 0°; C5-C6-C7-O8 -24°; C6-C7-O8-H27 -176°; C6-C7-C9-C10 -57°; C6-C16-C17-C18 -166° | 0.049 |
| 3 | C1-C2-C3-C4 8°; C5-C6-C7-O8 117°; C6-C7-O8-H27 64°; C6-C7-C9-C10 64°; C6-C16-C17-C18 -159°; hydrogen bond O8-H···O19 1.81 Å | 0.078 |
| 4 | C1-C2-C3-C4 7°; C5-C6-C7-O8 -43°; C6-C7-O8-H27 -64°; C6-C7-C9-C10 -178°; C6-C16-C17-C18 -159° | 0.093 |
| 5 | C1-C2-C3-C4 7°; C5-C6-C7-O8 -50°; C6-C7-O8-H27 -65°; C6-C7-C9-C10 59°; C6-C16-C17-C18 142° | 0.115 |

### C[C@@H]1[C@@H]2[C@H](CO)CCN[C@H]2N1[C@@H](C)[C@@H](F)NN

| conformer | shape | relative energy (eV) |
| --- | --- | --- |
| 1 | C3-C4-C5-O6 -58°; C4-C5-O6-H26 -69°; C10-N11-C12-C13 -33°; N11-C12-C14-F15 -70°; C12-C14-N16-N17 180°; C2 on C3 equatorial; C5 on C4 axial; N11 on C10 equatorial | 0.000 |
| 2 | C3-C4-C5-O6 -62°; C4-C5-O6-H26 -176°; C10-N11-C12-C13 52°; N11-C12-C14-F15 58°; C12-C14-N16-N17 -61°; C2 on C3 equatorial; C5 on C4 axial; N11 on C10 equatorial | 0.039 |
| 3 | C3-C4-C5-O6 180°; C4-C5-O6-H26 68°; C10-N11-C12-C13 -37°; N11-C12-C14-F15 161°; C12-C14-N16-N17 172°; C2 on C3 equatorial; C5 on C4 axial; N11 on C10 equatorial | 0.120 |
| 4 | C3-C4-C5-O6 -179°; C4-C5-O6-H26 65°; C10-N11-C12-C13 45°; N11-C12-C14-F15 -76°; C12-C14-N16-N17 173° | 0.164 |
| 5 | C3-C4-C5-O6 -58°; C4-C5-O6-H26 -74°; C10-N11-C12-C13 57°; N11-C12-C14-F15 179°; C12-C14-N16-N17 89°; C2 on C3 equatorial; C5 on C4 axial; N11 on C10 equatorial | 0.168 |